**Conformers, computed (gas phase, atoms numbered as in the SMILES, hydrogens last, ±0.004 eV)**

**CS(=O)(=O)c1c[nH]c2cc(C(N)=O)ccc12**

conformer: shape, ΔE (eV)
1: C1-S2-C5-C6 102°; C9-C10-C11-N12 164°; C10-C11-N12-H23 -172°, 0.000
2: C1-S2-C5-C6 102°; C9-C10-C11-N12 -165°; C10-C11-N12-H23 172°, 0.006
3: C1-S2-C5-C6 -102°; C9-C10-C11-N12 -23°; C10-C11-N12-H23 -26°, 0.050
4: C1-S2-C5-C6 104°; C9-C10-C11-N12 -21°; C10-C11-N12-H23 -172°, 0.058

**Cc1ncnc2c1NCCC[C@@H]2OC(F)(F)F**

1: C11-C12-O13-C14 95°; C12-O13-C14-F15 -57°, 0.000
2: C11-C12-O13-C14 154°; C12-O13-C14-F15 -58°, 0.008
3: C11-C12-O13-C14 110°; C12-O13-C14-F15 62°, 0.026
4: C11-C12-O13-C14 114°; C12-O13-C14-F15 -61°, 0.133

**CC[C@@H]1C[C@@H]([N+](=O)[O-])[C@@H]2CO[C@@H](Cl)C[C@@H]2O1**

1: C1-C2-C3-C4 -176°; C4-C5-N6-O7 2°; C2 on C3 equatorial; N6 on C5 axial; C10 on C9 axial; C14 on C15 equatorial; C5 on C9 equatorial; Cl13 on C12 equatorial; O16 on C15 axial, 0.000
2: C1-C2-C3-C4 -62°; C4-C5-N6-O7 8°; C2 on C3 equatorial; N6 on C5 axial; C10 on C9 axial; C14 on C15 equatorial; C5 on C9 equatorial; Cl13 on C12 equatorial; O16 on C15 axial, 0.023
3: C1-C2-C3-C4 -178°; C4-C5-N6-O7 113°, 0.094
4: C1-C2-C3-C4 -67°; C4-C5-N6-O7 114°, 0.115
5: C1-C2-C3-C4 57°; C4-C5-N6-O7 114°, 0.122

**CC[C@@H]1C[C@@H]([N+](=O)[O-])[C@H]2CO[C@H](Cl)C[C@H]2O1**

1: C1-C2-C3-C4 -64°; C4-C5-N6-O7 34°; C2 on C3 equatorial; N6 on C5 axial; C10 on C9 equatorial; C14 on C15 axial; C5 on C9 axial; Cl13 on C12 axial; O16 on C15 equatorial, 0.000
2: C1-C2-C3-C4 178°; C4-C5-N6-O7 21°; C2 on C3 axial; N6 on C5 equatorial; C10 on C9 axial; C14 on C15 equatorial; C5 on C9 equatorial; Cl13 on C12 equatorial; O16 on C15 axial, 0.019
3: C1-C2-C3-C4 -177°; C4-C5-N6-O7 -178°, 0.124
4: C1-C2-C3-C4 -61°; C4-C5-N6-O7 -175°, 0.147
5: C1-C2-C3-C4 180°; C4-C5-N6-O7 20°, 0.167